**Computed electron affinities of radicals (isolated molecules, 298.15 K, machine-learned potential, ±0.02 eV)**

radical	anion	electron affinity (eV)
CN(C)C=CC(=O)[CH]C#N	CN(C)C=CC(=O)[CH-]C#N	2.629